Proton affinities (calculated, isolated molecules, 298.15 K, ±0.5 kcal/mol):

NC(=O)c1cnc([N+](=O)[O-])nc1:

ion formed	atom	proton affinity (kcal/mol)
NC(=O)c1cnc([N+](=O)[O-])[nH+]c1	N	199.7
NC(=[OH+])c1cnc([N+](=O)[O-])nc1	O	191.8

c1nc2c(c3c1CSCN3)CC2:

ion formed	atom	proton affinity (kcal/mol)
c1[nH+]c2c(c3c1CSCN3)CC2	N	238.6
c1nc2c(c3c1CSC[NH2+]3)CC2	N	209.1
c1nc2c(c3c1C[SH+]CN3)CC2	S	199.9

CN(C)c1snc2ccccc12:

ion formed	atom	proton affinity (kcal/mol)
CN(C)c1s[nH+]c2ccccc12	N	233.6
C[NH+](C)c1snc2ccccc12	N	213.7

CCC(N)C(=O)OCS(C)(=O)=O:

ion formed	atom	proton affinity (kcal/mol)
CCC([NH3+])C(=O)OCS(C)(=O)=O	N	222.6

CC(=O)C(C)CC(=O)O:

ion formed	atom	proton affinity (kcal/mol)
CC(=[OH+])C(C)CC(=O)O	O	210.8

C#CCNc1cccc([N+](=O)[O-])c1:

ion formed	atom	proton affinity (kcal/mol)
C#CC[NH2+]c1cccc([N+](=O)[O-])c1	N	207.0

CC(C)CC(=O)CO:

ion formed	atom	proton affinity (kcal/mol)
CC(C)CC(=[OH+])CO	O	201.2

CNC(=O)NCC(F)(F)F:

ion formed	atom	proton affinity (kcal/mol)
CNC(=[OH+])NCC(F)(F)F	O	210.3

C#Cc1cc(C)cc(N)n1:

ion formed	atom	proton affinity (kcal/mol)
C#Cc1cc(C)cc(N)[nH+]1	N	230.2
C#Cc1cc(C)cc([NH3+])n1	N	209.6

COCC1=CC1C(C)C:

ion formed	atom	proton affinity (kcal/mol)
C[OH+]CC1=CC1C(C)C	O	195.7

O=C(NC1CCC2CCCCCC2CNC1)C1CNC1:

ion formed	atom	proton affinity (kcal/mol)
O=C(NC1CCC2CCCCCC2CNC1)C1C[NH2+]C1	N	236.7
O=C(NC1CCC2CCCCCC2C[NH2+]C1)C1CNC1	N	235.0